Distorted molecules: calculated forces (eV/Å, ±0.009) and positions (Å); atoms in the order of the SMILES, hydrogens last

FC(F)(F)O[C@@H]1C[C@@H]1/C=C/C1CCC1:

Energy above the relaxed shape: 0.496 eV

atom Fx Fy Fz x y z
F1 -0.268 0.292 -0.098 -1.742 3.902 1.975
C2 -0.164 -0.278 0.410 -0.767 3.375 1.226
F3 -0.442 -0.479 -0.339 -1.343 2.635 0.297
F4 0.270 0.662 -0.063 -0.119 4.332 0.611
O5 0.801 -0.935 0.433 0.095 2.707 1.986
C6 -1.603 2.465 -0.483 -0.414 1.555 2.697
C7 2.424 0.023 -0.888 0.569 0.651 3.220
C8 0.134 0.198 -0.801 -0.297 0.214 2.069
C9 -2.808 -3.489 0.336 0.293 0.091 0.713
C10 -0.104 0.548 0.453 -0.102 -0.898 -0.140
C11 -1.047 1.304 -0.200 0.506 -1.107 -1.490
C12 0.746 -1.880 0.426 0.962 -2.478 -1.897
C13 -0.565 0.630 -2.358 0.456 -2.266 -3.292
C14 0.196 -0.574 2.041 -0.479 -1.157 -2.771
H15 0.428 -0.542 -0.136 -1.302 1.867 3.262
H16 -0.974 -0.154 0.349 1.626 0.863 2.940
H17 -0.183 -0.563 1.214 0.430 0.242 4.170
H18 -0.351 -0.340 0.079 -1.096 -0.460 2.283
H19 2.221 1.903 -0.696 1.071 0.682 0.447
H20 0.784 0.617 -0.030 -0.952 -1.579 0.113
H21 -0.138 -0.137 -0.030 1.293 -0.362 -1.661
H22 -0.225 0.179 0.072 2.019 -2.749 -1.779
H23 0.125 0.358 0.065 0.370 -3.276 -1.421
H24 0.581 0.263 0.397 -0.065 -3.075 -3.843
H25 -0.355 -0.560 0.547 1.201 -1.790 -3.975
H26 0.328 -0.027 -0.132 -1.450 -1.555 -2.432
H27 0.186 0.520 -0.564 -0.676 -0.244 -3.288

O=C(O)C/C=C\c1cccc(CCO)c1:

Energy above the relaxed shape: 0.780 eV

atom Fx Fy Fz x y z
O1 0.250 -1.137 0.950 -1.626 0.068 1.685
C2 1.241 1.721 1.150 -1.909 0.828 0.807
O3 -1.564 -1.182 -1.430 -2.724 0.549 -0.153
C4 1.526 0.201 0.113 -1.412 2.260 0.805
C5 0.504 -0.356 -2.602 -0.956 2.807 -0.516
C6 -0.835 -1.422 4.117 -0.308 2.155 -1.551
C7 -0.515 2.754 -0.745 0.161 0.707 -1.429
C8 0.241 -1.983 0.992 -0.081 -0.106 -2.511
C9 1.253 -1.473 0.235 0.271 -1.452 -2.408
C10 -1.708 3.971 -0.616 1.008 -1.956 -1.282
C11 0.180 -3.242 -1.055 1.280 -1.021 -0.225
C12 1.439 3.096 1.174 2.008 -1.581 0.952
C13 0.900 -2.558 -0.569 1.226 -1.424 2.266
O14 1.056 -0.724 0.460 0.061 -2.229 2.240
C15 0.059 0.515 0.033 0.850 0.273 -0.314
H16 0.224 0.696 -0.228 -3.021 -0.376 -0.002
H17 -0.949 -0.498 -0.438 -0.558 2.378 1.528
H18 -0.427 0.147 0.085 -2.200 2.887 1.191
H19 0.047 -0.166 0.387 -1.257 3.824 -0.776
H20 0.275 0.809 -1.481 -0.144 2.658 -2.443
H21 -0.496 0.611 -1.004 -0.662 0.204 -3.327
H22 -0.038 0.623 0.525 0.077 -2.162 -3.235
H23 0.430 -1.312 0.170 1.292 -2.958 -1.231
H24 -1.206 -0.802 -0.004 2.973 -0.955 1.068
H25 -0.050 -1.143 -0.328 2.357 -2.571 0.834
H26 -0.125 0.006 -0.008 1.864 -1.786 3.077
H27 -0.522 2.013 0.261 0.995 -0.434 2.463
H28 -1.192 0.850 -0.342 -0.650 -1.666 2.013
H29 0.002 -0.015 0.198 1.089 0.992 0.454

O=C(CCC(=O)C(=O)O)OC(F)(F)F:

Energy above the relaxed shape: 4.435 eV

atom Fx Fy Fz x y z
O1 -7.332 -3.387 10.294 -1.129 0.733 0.866
C2 7.009 5.226 -13.200 -0.492 0.965 0.037
C3 1.060 1.810 7.961 0.890 0.786 -0.474
C4 2.298 -1.686 -2.900 1.447 -0.241 0.539
C5 0.696 3.954 0.285 0.817 -1.610 0.146
O6 -1.401 -0.633 -2.002 0.118 -1.727 -0.809
C7 7.503 -0.955 11.344 1.023 -2.704 0.986
O8 -2.848 1.525 -5.017 1.775 -2.607 2.111
O9 -4.587 -0.729 -5.662 0.639 -3.893 0.863
O10 -3.724 -0.566 2.504 -0.899 1.973 -1.101
C11 0.877 -2.774 0.855 -2.273 2.334 -0.953
F12 -1.026 2.003 -2.562 -2.486 3.119 -1.909
F13 1.608 2.565 2.232 -2.700 2.852 0.159
F14 0.933 -1.528 -2.121 -3.178 1.317 -0.942
H15 -0.452 -2.055 -0.932 1.314 1.846 -0.162
H16 0.231 -0.838 -3.987 0.983 0.638 -1.447
H17 0.037 0.122 0.687 1.226 0.005 1.550
H18 -1.800 0.310 0.595 2.589 -0.391 0.388
H19 0.914 -2.364 1.625 0.030 -3.641 0.021

C=CO[C@@H](O)/C=C\S:

Energy above the relaxed shape: 2.171 eV

atom Fx Fy Fz x y z
C1 2.154 2.258 0.841 0.912 2.272 -1.070
C2 -5.030 -2.924 -1.161 0.019 1.586 -1.677
O3 0.994 1.868 -1.478 -0.674 0.413 -1.114
C4 -5.647 -0.203 0.728 -0.029 -0.165 -0.011
O5 6.686 -0.769 -1.616 -0.341 0.634 1.193
C6 -0.755 7.505 -6.263 -0.672 -1.616 0.064
C7 0.672 -8.124 4.455 -0.474 -2.307 1.056
S8 0.125 -3.865 1.753 0.725 -2.167 2.249
H9 0.263 -0.291 0.217 1.194 3.194 -1.578
H10 -0.092 -0.100 -0.149 1.322 2.078 -0.090
H11 1.288 -0.598 1.422 -0.567 1.894 -2.610
H12 4.522 -0.310 0.018 0.932 -0.052 -0.223
H13 -6.413 -0.237 0.533 -1.209 0.554 1.188
H14 0.367 -0.175 0.369 -1.378 -1.798 -0.749
H15 0.205 2.013 0.622 -0.828 -3.414 0.984
H16 0.660 3.953 -0.290 0.950 -0.966 2.173

C=C[C@@H](CC(=O)O)C[C@H](C#CC)C=C:

Energy above the relaxed shape: 5.991 eV

atom Fx Fy Fz x y z
C1 2.734 2.860 -0.788 -0.872 2.804 -1.549
C2 1.099 -5.687 0.285 0.069 1.916 -1.572
C3 0.307 0.868 -3.658 -0.268 0.324 -1.345
C4 2.128 2.798 0.391 0.114 -0.554 -2.697
C5 0.116 2.063 1.000 -0.396 -1.950 -2.750
O6 1.922 -1.340 -2.910 -1.255 -2.264 -1.915
O7 -4.376 -1.403 4.309 0.233 -2.670 -3.850
C8 -0.199 -3.349 1.224 0.434 -0.151 -0.184
C9 -1.759 -2.159 2.458 0.026 0.419 1.112
C10 0.752 1.407 -1.234 0.737 -0.220 2.234
C11 1.103 -1.154 3.014 1.613 -0.540 2.997
C12 -3.759 -6.358 -6.904 2.426 -1.087 4.185
C13 14.515 -17.094 -3.512 -1.478 0.218 1.535
C14 -15.098 14.329 2.198 -2.236 1.067 1.558
H15 -1.838 0.170 0.179 -1.864 2.543 -1.429
H16 -1.961 -0.074 0.345 -0.341 3.771 -1.739
H17 -0.979 0.193 0.040 1.161 2.090 -1.687
H18 -0.032 0.692 0.171 -1.336 0.101 -1.268
H19 -0.083 -0.458 -0.432 -0.383 0.064 -3.449
H20 -2.086 -0.297 0.870 1.249 -0.478 -3.011
H21 1.871 0.529 -1.844 -0.382 -3.452 -3.569
H22 -1.156 -0.359 -0.294 0.382 -1.239 -0.053
H23 2.265 1.348 -0.196 1.466 -0.233 -0.298
H24 0.805 3.172 0.514 0.137 1.425 1.029
H25 0.362 1.422 -0.620 1.910 -2.010 4.627
H26 1.055 -0.283 -0.452 3.324 -1.492 3.797
H27 1.495 5.745 5.937 2.639 -0.498 4.872
H28 -0.749 3.178 0.733 -1.567 -1.011 1.470
H29 -0.683 -1.888 -0.046 -1.950 2.184 1.503
H30 2.228 1.128 -0.780 -3.358 0.793 1.849

C=C(C)[C@H]1CC[C@H](Br)CC1:

Energy above the relaxed shape: 1.262 eV

atom Fx Fy Fz x y z
C1 4.109 10.373 7.371 0.223 2.935 0.675
C2 -5.464 -13.549 -9.767 -0.139 2.024 0.027
C3 0.782 0.872 1.294 -1.024 2.105 -1.293
C4 0.249 1.485 0.540 0.177 0.488 0.324
C5 -0.004 0.318 -0.067 -1.052 -0.371 0.638
C6 0.027 0.020 0.008 -0.641 -1.768 1.104
C7 -0.013 -0.015 -0.023 0.223 -2.431 0.050
Br8 0.003 -0.004 0.000 0.768 -4.208 0.664
C9 -0.015 -0.012 0.070 1.449 -1.604 -0.283
C10 -0.093 0.356 -0.044 1.027 -0.210 -0.742
H11 0.074 0.203 0.131 0.825 2.786 1.561
H12 0.092 0.175 0.152 -0.032 3.952 0.410
H13 0.199 -0.007 0.245 -0.531 1.703 -2.179
H14 0.156 -0.003 0.272 -1.988 1.600 -1.207
H15 -0.176 0.070 -0.253 -1.210 3.163 -1.459
H16 0.096 -0.262 0.118 0.779 0.548 1.236
H17 -0.019 -0.005 0.002 -1.675 -0.457 -0.256
H18 -0.023 -0.017 0.006 -1.657 0.112 1.407
H19 0.006 0.010 -0.009 -1.520 -2.380 1.308
H20 -0.007 0.001 -0.012 -0.071 -1.697 2.033
H21 0.007 0.012 0.017 -0.358 -2.631 -0.850
H22 -0.004 0.009 -0.015 2.040 -2.104 -1.050
H23 -0.002 -0.002 -0.007 2.074 -1.526 0.610
H24 0.013 -0.002 -0.013 0.452 -0.295 -1.669
H25 0.005 -0.024 -0.013 1.910 0.390 -0.967